Bond lengths and angles (calculated, isolated molecules, atoms numbered as in the SMILES, hydrogens last)

NC(=O)[C@@H]1C[C@H](C(F)(F)F)CCN1:

bond: length (Å)
- N1-C2: 1.355
- C2=O3: 1.216
- C2-C4: 1.522
- C4-C5: 1.528
- C5-C6: 1.525
- C6-C7: 1.508
- C7-F8: 1.340
- C7-F9: 1.340
- C7-F10: 1.338
- C6-C11: 1.526
- C11-C12: 1.518
- C12-N13: 1.462
- N13-C4: 1.460
- N1-H14: 1.003
- N1-H15: 1.004
- C4-H16: 1.098
- C5-H17: 1.092
- C5-H18: 1.089
- C6-H19: 1.094
- C11-H20: 1.089
- C11-H21: 1.091
- C12-H22: 1.089
- C12-H23: 1.100
- N13-H24: 1.013

angle: value (degrees)
- N1-C2-O3: 124.0
- N1-C2-C4: 114.9
- O3-C2-C4: 121.2
- C2-C4-C5: 108.0
- C2-C4-N13: 111.8
- C5-C4-N13: 109.7
- C4-C5-C6: 110.3
- C5-C6-C7: 111.1
- C5-C6-C11: 110.3
- C7-C6-C11: 111.3
- C6-C7-F8: 111.5
- C6-C7-F9: 112.2
- C6-C7-F10: 111.7
- F8-C7-F9: 107.0

NC(=O)[C@@H]1C[C@H](C(F)F)SC[C@H]1S:

bond: length (Å)
- N1-C2: 1.357
- C2=O3: 1.217
- C2-C4: 1.520
- C4-C5: 1.533
- C5-C6: 1.523
- C6-C7: 1.512
- C7-F8: 1.354
- C7-F9: 1.361
- C6-S10: 1.813
- S10-C11: 1.804
- C11-C12: 1.520
- C12-S13: 1.826
- C12-C4: 1.526
- N1-H14: 1.004
- N1-H15: 1.002
- C4-H16: 1.095
- C5-H17: 1.092
- C5-H18: 1.092
- C6-H19: 1.093
- C7-H20: 1.090
- C11-H21: 1.092
- C11-H22: 1.089
- C12-H23: 1.089
- S13-H24: 1.338

angle: value (degrees)
- N1-C2-O3: 122.7
- N1-C2-C4: 115.7
- O3-C2-C4: 121.6
- C2-C4-C5: 107.7
- C2-C4-C12: 109.9
- C5-C4-C12: 112.0
- C4-C5-C6: 112.7
- C5-C6-C7: 110.1
- C5-C6-S10: 111.9
- C7-C6-S10: 107.4
- C6-C7-F8: 110.7
- C6-C7-F9: 109.3
- F8-C7-F9: 106.9
- C6-S10-C11: 98.0